Calculated vibrations (gas phase, harmonic)

CC(C)(C)c1nc2ccc(N)cc2[nH]1, C11H15N3

Vibrational wavenumbers, cm⁻¹: 11, 68, 141, 166, 218, 228, 241, 267, 277, 282, 293, 308, 354, 364, 416, 422, 430, 469, 479, 537, 586, 620, 653, 681, 746, 765, 787, 822, 825, 837, 873, 949, 954, 960, 967, 968, 995, 1051, 1052, 1114, 1144, 1159, 1210, 1244, 1248, 1264, 1296, 1308, 1350, 1389, 1401, 1407, 1432, 1433, 1482, 1488, 1489, 1498, 1505, 1510, 1518, 1541, 1591, 1640, 1662, 1686, 3027, 3030, 3042, 3100, 3104, 3115, 3117, 3123, 3137, 3175, 3178, 3208, 3560, 3659, 3680
Zero-point energy: 6.715 eV
Entropy at 298.15 K (vibrations below 60 cm^-1 counted as 60): 467.0 J/(mol K)
Rotational constants (GHz): 1.967, 0.367, 0.332

CC(C)c1ccc2nc(C#N)[nH]c2c1, C11H11N3

Vibrational wavenumbers, cm⁻¹: 37, 75, 115, 120, 199, 226, 245, 258, 259, 268, 389, 390, 418, 447, 465, 490, 502, 576, 603, 659, 661, 704, 741, 778, 840, 845, 867, 905, 933, 966, 972, 978, 1011, 1065, 1140, 1148, 1159, 1198, 1235, 1253, 1305, 1333, 1338, 1350, 1393, 1404, 1423, 1436, 1475, 1493, 1498, 1510, 1513, 1526, 1558, 1624, 1676, 2291, 3034, 3034, 3036, 3108, 3113, 3117, 3119, 3184, 3185, 3214, 3668
Zero-point energy: 5.461 eV
Entropy at 298.15 K (vibrations below 60 cm^-1 counted as 60): 454.7 J/(mol K)
Rotational constants (GHz): 2.415, 0.325, 0.305

CC(C)c1ccc2nc(C3CC3)[nH]c2c1, C13H16N2

Vibrational wavenumbers, cm⁻¹: 25, 36, 83, 117, 122, 199, 225, 238, 246, 256, 265, 342, 362, 420, 437, 446, 466, 469, 558, 611, 659, 684, 735, 740, 776, 796, 828, 837, 844, 865, 904, 919, 919, 931, 965, 966, 973, 1007, 1063, 1066, 1093, 1115, 1120, 1141, 1146, 1158, 1186, 1214, 1218, 1230, 1251, 1304, 1315, 1339, 1350, 1362, 1401, 1406, 1421, 1464, 1467, 1491, 1492, 1497, 1509, 1511, 1518, 1532, 1595, 1629, 1678, 3029, 3031, 3033, 3104, 3109, 3115, 3117, 3150, 3153, 3173, 3176, 3177, 3205, 3244, 3257, 3678
Zero-point energy: 7.210 eV
Entropy at 298.15 K (vibrations below 60 cm^-1 counted as 60): 482.5 J/(mol K)
Rotational constants (GHz): 2.195, 0.264, 0.253

CC(C)c1ccc2nc(N(C)C)[nH]c2c1, C12H17N3

Vibrational wavenumbers, cm⁻¹: 32, 44, 73, 121, 129, 177, 183, 219, 230, 232, 253, 260, 265, 296, 357, 365, 386, 432, 448, 452, 528, 568, 611, 656, 669, 738, 742, 772, 835, 844, 862, 904, 930, 948, 961, 967, 972, 1036, 1067, 1087, 1129, 1141, 1143, 1159, 1175, 1196, 1222, 1244, 1279, 1297, 1314, 1342, 1350, 1350, 1395, 1401, 1420, 1448, 1462, 1474, 1492, 1495, 1496, 1498, 1507, 1508, 1510, 1513, 1519, 1535, 1619, 1640, 1682, 2992, 3007, 3027, 3030, 3033, 3088, 3103, 3104, 3108, 3114, 3117, 3134, 3170, 3171, 3175, 3204, 3694
Zero-point energy: 7.494 eV
Entropy at 298.15 K (vibrations below 60 cm^-1 counted as 60): 505.1 J/(mol K)
Rotational constants (GHz): 1.919, 0.272, 0.252

CC(C)c1ccc2nc(N)[nH]c2c1, C10H13N3

Vibrational wavenumbers, cm⁻¹: 36, 86, 153, 169, 229, 249, 255, 271, 280, 310, 314, 376, 423, 429, 453, 498, 534, 618, 657, 666, 707, 742, 767, 774, 836, 863, 867, 904, 931, 962, 965, 972, 1022, 1066, 1134, 1141, 1146, 1158, 1205, 1244, 1269, 1298, 1335, 1341, 1350, 1394, 1401, 1421, 1485, 1492, 1497, 1505, 1509, 1515, 1536, 1602, 1630, 1662, 1691, 3028, 3030, 3033, 3103, 3108, 3115, 3117, 3174, 3176, 3206, 3558, 3661, 3677
Zero-point energy: 5.972 eV
Entropy at 298.15 K (vibrations below 60 cm^-1 counted as 60): 442.4 J/(mol K)
Rotational constants (GHz): 2.463, 0.409, 0.380